## Bond dissociation enthalpies, calculated (gas phase, 298.15 K, from a machine-learned potential, ±2 kJ/mol)

### CNC1CCCCC1F

{"bond": "C-F", "radicals_formed": "CNC1[CH]CCCC1 + [F] (fluorine atom)", "bond_dissociation_enthalpy_kj_per_mol": 487}
{"bond": "C-H", "radicals_formed": "CNC1CCC[CH]C1F + [H] (hydrogen atom)", "bond_dissociation_enthalpy_kj_per_mol": 419}
{"bond": "C-H", "radicals_formed": "CNC1CCCC[C]1F + [H] (hydrogen atom)", "bond_dissociation_enthalpy_kj_per_mol": 419}
{"bond": "C-H", "radicals_formed": "CNC1[CH]CCCC1F + [H] (hydrogen atom)", "bond_dissociation_enthalpy_kj_per_mol": 417}
{"bond": "C-H", "radicals_formed": "CNC1C[CH]CCC1F + [H] (hydrogen atom)", "bond_dissociation_enthalpy_kj_per_mol": 415}
{"bond": "C-H", "radicals_formed": "CNC1CC[CH]CC1F + [H] (hydrogen atom)", "bond_dissociation_enthalpy_kj_per_mol": 415}
{"bond": "N-H", "radicals_formed": "C[N]C1CCCCC1F + [H] (hydrogen atom)", "bond_dissociation_enthalpy_kj_per_mol": 400}
{"bond": "C-H", "radicals_formed": "[CH2]NC1CCCCC1F + [H] (hydrogen atom)", "bond_dissociation_enthalpy_kj_per_mol": 387}
{"bond": "C-H", "radicals_formed": "CN[C]1CCCCC1F + [H] (hydrogen atom)", "bond_dissociation_enthalpy_kj_per_mol": 382}
{"bond": "C-N", "radicals_formed": "C[NH] + FC1[CH]CCCC1", "bond_dissociation_enthalpy_kj_per_mol": 353}
{"bond": "C-N", "radicals_formed": "[CH3] (methyl radical) + [NH]C1CCCCC1F", "bond_dissociation_enthalpy_kj_per_mol": 343}

### CNC1CCCCC1S(=O)(=O)c1cnccn1

{"bond": "C-H", "radicals_formed": "CNC1CCCCC1S(=O)(=O)c1[c]nccn1 + [H] (hydrogen atom)", "bond_dissociation_enthalpy_kj_per_mol": 461}
{"bond": "C-H", "radicals_formed": "CNC1CCCCC1S(=O)(=O)c1cnc[c]n1 + [H] (hydrogen atom)", "bond_dissociation_enthalpy_kj_per_mol": 454}
{"bond": "C-H", "radicals_formed": "CNC1CCCCC1S(=O)(=O)c1cn[c]cn1 + [H] (hydrogen atom)", "bond_dissociation_enthalpy_kj_per_mol": 452}
{"bond": "C-H", "radicals_formed": "CNC1[CH]CCCC1S(=O)(=O)c1cnccn1 + [H] (hydrogen atom)", "bond_dissociation_enthalpy_kj_per_mol": 418}
{"bond": "C-H", "radicals_formed": "CNC1CC[CH]CC1S(=O)(=O)c1cnccn1 + [H] (hydrogen atom)", "bond_dissociation_enthalpy_kj_per_mol": 414}
{"bond": "C-H", "radicals_formed": "CNC1CCC[CH]C1S(=O)(=O)c1cnccn1 + [H] (hydrogen atom)", "bond_dissociation_enthalpy_kj_per_mol": 414}
{"bond": "C-H", "radicals_formed": "CNC1C[CH]CCC1S(=O)(=O)c1cnccn1 + [H] (hydrogen atom)", "bond_dissociation_enthalpy_kj_per_mol": 412}
{"bond": "C-H", "radicals_formed": "CNC1CCCC[C]1S(=O)(=O)c1cnccn1 + [H] (hydrogen atom)", "bond_dissociation_enthalpy_kj_per_mol": 407}
{"bond": "N-H", "radicals_formed": "C[N]C1CCCCC1S(=O)(=O)c1cnccn1 + [H] (hydrogen atom)", "bond_dissociation_enthalpy_kj_per_mol": 396}
{"bond": "C-H", "radicals_formed": "[CH2]NC1CCCCC1S(=O)(=O)c1cnccn1 + [H] (hydrogen atom)", "bond_dissociation_enthalpy_kj_per_mol": 390}
{"bond": "C-H", "radicals_formed": "CN[C]1CCCCC1S(=O)(=O)c1cnccn1 + [H] (hydrogen atom)", "bond_dissociation_enthalpy_kj_per_mol": 380}
{"bond": "C-N", "radicals_formed": "C[NH] + O=S(=O)(c1cnccn1)C1[CH]CCCC1", "bond_dissociation_enthalpy_kj_per_mol": 349}
{"bond": "C-N", "radicals_formed": "[CH3] (methyl radical) + [NH]C1CCCCC1S(=O)(=O)c1cnccn1", "bond_dissociation_enthalpy_kj_per_mol": 345}
{"bond": "C-S", "radicals_formed": "CNC1[CH]CCCC1 + O=[S](=O)c1cnccn1", "bond_dissociation_enthalpy_kj_per_mol": 310}
{"bond": "C-S", "radicals_formed": "CNC1CCCCC1[S](=O)=O + [c]1cnccn1", "bond_dissociation_enthalpy_kj_per_mol": 304}

### CNC1CCCCCO1

{"bond": "C-H", "radicals_formed": "CNC1[CH]CCCCO1 + [H] (hydrogen atom)", "bond_dissociation_enthalpy_kj_per_mol": 408}
{"bond": "C-H", "radicals_formed": "CNC1CC[CH]CCO1 + [H] (hydrogen atom)", "bond_dissociation_enthalpy_kj_per_mol": 405}
{"bond": "C-H", "radicals_formed": "CNC1C[CH]CCCO1 + [H] (hydrogen atom)", "bond_dissociation_enthalpy_kj_per_mol": 404}
{"bond": "N-H", "radicals_formed": "C[N]C1CCCCCO1 + [H] (hydrogen atom)", "bond_dissociation_enthalpy_kj_per_mol": 404}
{"bond": "C-H", "radicals_formed": "CNC1CCC[CH]CO1 + [H] (hydrogen atom)", "bond_dissociation_enthalpy_kj_per_mol": 403}
{"bond": "C-H", "radicals_formed": "CNC1CCCC[CH]O1 + [H] (hydrogen atom)", "bond_dissociation_enthalpy_kj_per_mol": 392}
{"bond": "C-H", "radicals_formed": "[CH2]NC1CCCCCO1 + [H] (hydrogen atom)", "bond_dissociation_enthalpy_kj_per_mol": 390}
{"bond": "C-H", "radicals_formed": "CN[C]1CCCCCO1 + [H] (hydrogen atom)", "bond_dissociation_enthalpy_kj_per_mol": 388}
{"bond": "C-N", "radicals_formed": "C[NH] + [CH]1CCCCCO1", "bond_dissociation_enthalpy_kj_per_mol": 349}
{"bond": "C-N", "radicals_formed": "[CH3] (methyl radical) + [NH]C1CCCCCO1", "bond_dissociation_enthalpy_kj_per_mol": 349}

### CNC1CCCCN1

{"bond": "C-H", "radicals_formed": "CNC1[CH]CCCN1 + [H] (hydrogen atom)", "bond_dissociation_enthalpy_kj_per_mol": 420}
{"bond": "C-H", "radicals_formed": "CNC1CC[CH]CN1 + [H] (hydrogen atom)", "bond_dissociation_enthalpy_kj_per_mol": 418}
{"bond": "C-H", "radicals_formed": "CNC1C[CH]CCN1 + [H] (hydrogen atom)", "bond_dissociation_enthalpy_kj_per_mol": 414}
{"bond": "N-H", "radicals_formed": "C[N]C1CCCCN1 + [H] (hydrogen atom)", "bond_dissociation_enthalpy_kj_per_mol": 401}
{"bond": "N-H", "radicals_formed": "CNC1CCCC[N]1 + [H] (hydrogen atom)", "bond_dissociation_enthalpy_kj_per_mol": 394}
{"bond": "C-H", "radicals_formed": "[CH2]NC1CCCCN1 + [H] (hydrogen atom)", "bond_dissociation_enthalpy_kj_per_mol": 385}
{"bond": "C-H", "radicals_formed": "CNC1CCC[CH]N1 + [H] (hydrogen atom)", "bond_dissociation_enthalpy_kj_per_mol": 384}
{"bond": "C-H", "radicals_formed": "CN[C]1CCCCN1 + [H] (hydrogen atom)", "bond_dissociation_enthalpy_kj_per_mol": 380}
{"bond": "C-N", "radicals_formed": "[CH3] (methyl radical) + [NH]C1CCCCN1", "bond_dissociation_enthalpy_kj_per_mol": 344}
{"bond": "C-N", "radicals_formed": "C[NH] + [CH]1CCCCN1", "bond_dissociation_enthalpy_kj_per_mol": 331}

### CNC1CCCCO1

{"bond": "C-H", "radicals_formed": "CNC1[CH]CCCO1 + [H] (hydrogen atom)", "bond_dissociation_enthalpy_kj_per_mol": 418}
{"bond": "C-H", "radicals_formed": "CNC1CC[CH]CO1 + [H] (hydrogen atom)", "bond_dissociation_enthalpy_kj_per_mol": 414}
{"bond": "C-H", "radicals_formed": "CNC1C[CH]CCO1 + [H] (hydrogen atom)", "bond_dissociation_enthalpy_kj_per_mol": 412}
{"bond": "N-H", "radicals_formed": "C[N]C1CCCCO1 + [H] (hydrogen atom)", "bond_dissociation_enthalpy_kj_per_mol": 403}
{"bond": "C-H", "radicals_formed": "CNC1CCC[CH]O1 + [H] (hydrogen atom)", "bond_dissociation_enthalpy_kj_per_mol": 400}
{"bond": "C-H", "radicals_formed": "[CH2]NC1CCCCO1 + [H] (hydrogen atom)", "bond_dissociation_enthalpy_kj_per_mol": 389}
{"bond": "C-H", "radicals_formed": "CN[C]1CCCCO1 + [H] (hydrogen atom)", "bond_dissociation_enthalpy_kj_per_mol": 386}
{"bond": "C-N", "radicals_formed": "C[NH] + [CH]1CCCCO1", "bond_dissociation_enthalpy_kj_per_mol": 355}
{"bond": "C-N", "radicals_formed": "[CH3] (methyl radical) + [NH]C1CCCCO1", "bond_dissociation_enthalpy_kj_per_mol": 343}

### CNC1CCCCS1

{"bond": "C-H", "radicals_formed": "CNC1C[CH]CCS1 + [H] (hydrogen atom)", "bond_dissociation_enthalpy_kj_per_mol": 414}
{"bond": "C-H", "radicals_formed": "CNC1[CH]CCCS1 + [H] (hydrogen atom)", "bond_dissociation_enthalpy_kj_per_mol": 412}
{"bond": "C-H", "radicals_formed": "CNC1CC[CH]CS1 + [H] (hydrogen atom)", "bond_dissociation_enthalpy_kj_per_mol": 412}
{"bond": "N-H", "radicals_formed": "C[N]C1CCCCS1 + [H] (hydrogen atom)", "bond_dissociation_enthalpy_kj_per_mol": 394}
{"bond": "C-H", "radicals_formed": "[CH2]NC1CCCCS1 + [H] (hydrogen atom)", "bond_dissociation_enthalpy_kj_per_mol": 390}
{"bond": "C-H", "radicals_formed": "CNC1CCC[CH]S1 + [H] (hydrogen atom)", "bond_dissociation_enthalpy_kj_per_mol": 389}
{"bond": "C-H", "radicals_formed": "CN[C]1CCCCS1 + [H] (hydrogen atom)", "bond_dissociation_enthalpy_kj_per_mol": 376}
{"bond": "C-N", "radicals_formed": "[CH3] (methyl radical) + [NH]C1CCCCS1", "bond_dissociation_enthalpy_kj_per_mol": 339}
{"bond": "C-N", "radicals_formed": "C[NH] + [CH]1CCCCS1", "bond_dissociation_enthalpy_kj_per_mol": 327}

### CNC1CCCCSC1

{"bond": "C-H", "radicals_formed": "CNC1[CH]CCCSC1 + [H] (hydrogen atom)", "bond_dissociation_enthalpy_kj_per_mol": 406}
{"bond": "C-H", "radicals_formed": "CNC1CC[CH]CSC1 + [H] (hydrogen atom)", "bond_dissociation_enthalpy_kj_per_mol": 403}
{"bond": "C-H", "radicals_formed": "CNC1C[CH]CCSC1 + [H] (hydrogen atom)", "bond_dissociation_enthalpy_kj_per_mol": 402}
{"bond": "N-H", "radicals_formed": "C[N]C1CCCCSC1 + [H] (hydrogen atom)", "bond_dissociation_enthalpy_kj_per_mol": 397}
{"bond": "C-H", "radicals_formed": "CNC1CCC[CH]SC1 + [H] (hydrogen atom)", "bond_dissociation_enthalpy_kj_per_mol": 388}
{"bond": "C-H", "radicals_formed": "[CH2]NC1CCCCSC1 + [H] (hydrogen atom)", "bond_dissociation_enthalpy_kj_per_mol": 387}
{"bond": "C-H", "radicals_formed": "CNC1[CH]SCCCC1 + [H] (hydrogen atom)", "bond_dissociation_enthalpy_kj_per_mol": 385}
{"bond": "C-H", "radicals_formed": "CN[C]1CCCCSC1 + [H] (hydrogen atom)", "bond_dissociation_enthalpy_kj_per_mol": 374}
{"bond": "C-N", "radicals_formed": "[CH3] (methyl radical) + [NH]C1CCCCSC1", "bond_dissociation_enthalpy_kj_per_mol": 342}
{"bond": "C-N", "radicals_formed": "C[NH] + [CH]1CCCCSC1", "bond_dissociation_enthalpy_kj_per_mol": 337}

### CNC1CCCN1

{"bond": "C-H", "radicals_formed": "CNC1[CH]CCN1 + [H] (hydrogen atom)", "bond_dissociation_enthalpy_kj_per_mol": 412}
{"bond": "C-H", "radicals_formed": "CNC1C[CH]CN1 + [H] (hydrogen atom)", "bond_dissociation_enthalpy_kj_per_mol": 409}
{"bond": "N-H", "radicals_formed": "C[N]C1CCCN1 + [H] (hydrogen atom)", "bond_dissociation_enthalpy_kj_per_mol": 393}
{"bond": "N-H", "radicals_formed": "CNC1CCC[N]1 + [H] (hydrogen atom)", "bond_dissociation_enthalpy_kj_per_mol": 388}
{"bond": "C-H", "radicals_formed": "[CH2]NC1CCCN1 + [H] (hydrogen atom)", "bond_dissociation_enthalpy_kj_per_mol": 385}
{"bond": "C-H", "radicals_formed": "CNC1CC[CH]N1 + [H] (hydrogen atom)", "bond_dissociation_enthalpy_kj_per_mol": 381}
{"bond": "C-H", "radicals_formed": "CN[C]1CCCN1 + [H] (hydrogen atom)", "bond_dissociation_enthalpy_kj_per_mol": 378}
{"bond": "C-N", "radicals_formed": "[CH3] (methyl radical) + [NH]C1CCCN1", "bond_dissociation_enthalpy_kj_per_mol": 339}
{"bond": "C-N", "radicals_formed": "C[NH] + [CH]1CCCN1", "bond_dissociation_enthalpy_kj_per_mol": 327}